# Computed bonds broken and formed (isolated molecules, 298.15 K, bond dissociation enthalpies in kJ/mol, machine-learned potential, ±2 kJ/mol)

CS(=O)C1=CC1 + chlorine, ClCl -> O=S(CCl)C1=CC1 + hydrogen chloride, Cl; broken C-H in CS(=O)C1=CC1 428.4, Cl-Cl in chlorine, ClCl 242.0; formed C-Cl in O=S(CCl)C1=CC1 340.1, H-Cl in hydrogen chloride, Cl 431.1; ΔH 670.4 - 771.2 = -100.8 kJ/mol

CSC1C=C1CCl + chlorine, ClCl -> hydrogen chloride, Cl + CSC1C=C1C(Cl)Cl; broken H-C in CSC1C=C1CCl 349.1, Cl-Cl in chlorine, ClCl 242.0; formed H-Cl in hydrogen chloride, Cl 431.1, C-Cl in CSC1C=C1C(Cl)Cl 264.9; ΔH 591.1 - 696.0 = -104.9 kJ/mol